Geometry, calculated (gas phase, Å, at the energy minimum)

22
C9H11NO
H -0.4449 2.2716 -2.0071
C 0.6993 1.3994 -0.2608
H 1.2417 -0.8406 -1.1760
C 1.1287 -0.6941 -2.2448
H 0.6273 2.4114 0.1414
O -0.1117 0.5607 -3.7339
C 0.0564 -0.8884 2.7081
C -1.9519 -0.7985 1.3921
H 0.5941 -1.5248 -2.6905
C 0.6807 -0.0346 1.8066
C -0.0021 0.4472 0.6899
H -1.8630 0.4076 -0.3791
H 0.6013 -1.2559 3.5663
N 0.3402 0.5094 -2.5444
C -1.2645 -1.2728 2.5030
H -1.7515 -1.9387 3.2008
H 1.7650 1.1619 -0.2740
H -2.9778 -1.0940 1.2232
H 2.0958 -0.5849 -2.7279
H 1.7103 0.2592 1.9693
C -1.3236 0.0542 0.4896
C 0.1502 1.4446 -1.6516

Structure: C/[N+]([O-])=C\Cc1ccccc1